Computed acidities (gas phase, 298.15 K, ±0.6 kcal/mol):

CC(=O)Oc1cscc1C(C)(C)C

ion formed: atom; deprotonation enthalpy (kcal/mol)
[CH2-]C(=O)Oc1cscc1C(C)(C)C: C; 360.0

Nc1ccc(-c2ncccn2)cc1

[NH-]c1ccc(-c2ncccn2)cc1: N; 355.1